## Computed deprotonation enthalpies (gas phase, 298.15 K, ±0.5 kcal/mol)

### CC(=O)ONCC(F)F

| ion formed | atom | deprotonation enthalpy (kcal/mol) |
| --- | --- | --- |
| [CH2-]C(=O)ONCC(F)F | C | 357.9 |
| CC(=O)O[N-]CC(F)F | N | 360.6 |

### Nc1[nH]nnc1OC(F)(F)F

| ion formed | atom | deprotonation enthalpy (kcal/mol) |
| --- | --- | --- |
| Nc1[n-]nnc1OC(F)(F)F | N | 331.5 |
| [NH-]c1[nH]nnc1OC(F)(F)F | N | 344.3 |

### O=[N+]([O-])C1CCCC1CC1CCCC1

| ion formed | atom | deprotonation enthalpy (kcal/mol) |
| --- | --- | --- |
| O=[N+]([O-])[C-]1CCCC1CC1CCCC1 | C | 353.6 |

### CCCC(C(=O)O)c1ccc(C#N)cc1

| ion formed | atom | deprotonation enthalpy (kcal/mol) |
| --- | --- | --- |
| CCCC(C(=O)[O-])c1ccc(C#N)cc1 | O | 331.9 |
| CCC[C-](C(=O)O)c1ccc(C#N)cc1 | C | 338.4 |

### NC(=O)C1COC(C=O)C1

| ion formed | atom | deprotonation enthalpy (kcal/mol) |
| --- | --- | --- |
| [NH-]C(=O)C1COC(C=O)C1 | N | 349.1 |
| NC(=O)C1CO[C-](C=O)C1 | C | 351.7 |
| NC(=O)[C-]1COC(C=O)C1 | C | 363.0 |

### C[Si](C)(C)COC(=O)CC(F)(F)F

| ion formed | atom | deprotonation enthalpy (kcal/mol) |
| --- | --- | --- |
| C[Si](C)(C)COC(=O)[CH-]C(F)(F)F | C | 350.7 |